Bond dissociation enthalpy by substituent, computed (gas phase, 298.15 K, machine-learned potential, ±2 kJ/mol)

substituent	molecule	product	bond dissociation enthalpy (kJ/mol)
benzyl	Nc1cccc(CCc2ccccc2)c1	Nc1[c]ccc(CCc2ccccc2)c1 + [H]	474
carboxymethyl	Nc1cccc(CCC(=O)O)c1	Nc1[c]ccc(CCC(=O)O)c1 + [H]	475
allyl	C=CCCc1cccc(N)c1	C=CCCc1cc[c]c(N)c1 + [H]	475
methoxymethyl	COCCc1cccc(N)c1	COCCc1cc[c]c(N)c1 + [H]	475
H	Cc1cccc(N)c1	Cc1cc[c]c(N)c1 + [H]	475
nitro	Nc1cccc(C[N+](=O)[O-])c1	Nc1[c]ccc(C[N+](=O)[O-])c1 + [H]	475
hydroxymethyl	Nc1cccc(CCO)c1	Nc1[c]ccc(CCO)c1 + [H]	475
fluoromethyl	Nc1cccc(CCF)c1	Nc1[c]ccc(CCF)c1 + [H]	475
formyl	Nc1cccc(CC=O)c1	Nc1[c]ccc(CC=O)c1 + [H]	475

substituent	molecule	product	bond dissociation enthalpy (kJ/mol)
cyclopropyl	CP(C)CC(CO)C1CC1	[CH2]P(C)C + OC[CH]C1CC1	343
isopropyl	CC(C)C(CO)CP(C)C	CC(C)[CH]CO + [CH2]P(C)C	348
cyclobutyl	CP(C)CC(CO)C1CCC1	[CH2]P(C)C + OC[CH]C1CCC1	348
allyl	C=CCC(CO)CP(C)C	C=CC[CH]CO + [CH2]P(C)C	350
H	CP(C)CCCO	[CH2]P(C)C + [CH2]CO	357
aminomethyl	CP(C)CC(CN)CO	[CH2]P(C)C + NC[CH]CO	357
methylsulfonyl	CP(C)CC(CO)S(C)(=O)=O	[CH2]P(C)C + CS(=O)(=O)[CH]CO	359

substituent	molecule	product	bond dissociation enthalpy (kJ/mol)
methylthio	COC(=O)COCOCSC	COC(=O)C[O] + [CH2]OCSC	377
H	COCOCC(=O)OC	[CH2]OC + COC(=O)C[O]	379
carboxymethyl	COC(=O)COCOCCC(=O)O	COC(=O)C[O] + [CH2]OCCC(=O)O	380
methylsulfinyl	COC(=O)COCOCS(C)=O	COC(=O)C[O] + [CH2]OCS(C)=O	383
benzyl	COC(=O)COCOCCc1ccccc1	COC(=O)C[O] + [CH2]OCCc1ccccc1	386
trifluoromethyl	COC(=O)COCOCC(F)(F)F	COC(=O)C[O] + [CH2]OCC(F)(F)F	388